# Geometry (calculated, gas phase, Å, at the energy minimum)

## N#CC[C@](N)(O)c1ccc([N+](=O)[O-])cc1, C9H9N3O3

24
N#CC[C@](N)(O)c1ccc([N+](=O)[O-])cc1 C9H9N3O3
C -3.119 -0.779 1.932
H 0.919 0.928 -3.158
O 4.152 -0.994 -2.275
H -1.398 0.666 3.015
H -2.716 1.556 1.103
H -0.963 1.286 -1.559
O -1.970 1.440 0.507
N -3.990 -0.564 2.661
H -2.345 -1.122 0.021
C 0.956 0.538 -2.154
C -1.160 0.389 1.011
N 3.177 -0.374 -2.675
C 1.126 -0.489 0.432
C 2.175 -0.690 -0.453
C -0.089 0.730 -1.259
O 3.056 0.088 -3.799
H -1.355 -1.749 1.352
C -1.980 -0.920 1.026
C -0.008 0.222 0.036
H -0.139 1.492 2.362
H 3.063 -1.232 -0.167
N -0.648 0.619 2.335
H 1.187 -0.870 1.441
C 2.069 -0.170 -1.733

Rotational constants (GHz): 1.952, 0.264, 0.252

## N#CC[C@](N)(O)c1ccncc1, C8H9N3O

21
N#CC[C@](N)(O)c1ccncc1 C8H9N3O
C 0.279 -0.391 0.397
H 0.408 -0.246 3.770
H 0.202 1.243 1.796
C 0.101 0.483 -0.829
H 0.411 -2.255 -0.669
C 0.399 -1.772 0.295
C -1.399 0.824 -0.967
N 0.520 -1.991 2.690
H 0.685 2.335 -1.443
C 0.280 0.173 1.669
N -1.677 2.280 -3.122
N 0.831 1.711 -0.659
H 1.821 1.516 -0.589
H 0.620 -3.593 1.410
O 0.511 -0.292 -1.944
H 0.405 0.243 -2.737
H -1.966 -0.100 -1.059
C 0.518 -2.517 1.464
C 0.402 -0.663 2.771
C -1.612 1.644 -2.158
H -1.738 1.365 -0.086

Rotational constants (GHz): 2.428, 0.545, 0.513

## N#CCC[C@](N)(O)C(F)(F)F, C5H7F3N2O

18
N#CCC[C@](N)(O)C(F)(F)F C5H7F3N2O
H 0.057 -1.724 -0.834
H 0.346 -0.509 1.653
H -1.512 -1.381 -1.204
F -2.289 0.017 1.465
H 2.631 0.379 1.187
F -1.838 1.943 0.627
C -1.903 0.642 0.357
N -0.786 -1.271 -0.510
C 1.936 0.214 0.365
C 0.504 0.261 0.902
N 2.502 -2.078 -0.768
F -2.865 0.474 -0.567
H 2.085 1.002 -0.369
H 0.375 1.233 1.375
H -0.787 0.816 -1.981
O -0.170 0.940 -1.255
C -0.566 0.103 -0.179
C 2.277 -1.062 -0.264

Rotational constants (GHz): 2.196, 0.687, 0.658

## N#Cc1ccc([C@](N)(O)CC(N)=O)cc1, C10H11N3O2

26
N#Cc1ccc([C@](N)(O)CC(N)=O)cc1 C10H11N3O2
H 0.137 2.850 -0.179
C 0.277 -1.509 -0.678
C 2.828 -3.823 0.719
N 3.408 -4.796 0.962
N -3.518 2.063 0.569
H -0.593 -1.539 -1.319
C 1.836 -0.237 0.646
C 0.702 -0.284 -0.161
H -0.990 1.830 -2.046
H 0.307 0.920 -2.425
C -2.223 2.191 0.210
H -1.933 0.061 0.248
O -1.781 3.237 -0.248
C -0.099 0.972 -0.448
H -1.046 0.964 1.480
H 0.644 -3.622 -0.792
H -4.121 2.860 0.485
C 0.971 -2.674 -0.391
C -1.358 0.968 0.434
N -0.516 0.959 -1.836
C 2.540 -1.399 0.935
H 3.422 -1.364 1.556
H -3.881 1.202 0.928
C 2.107 -2.620 0.419
H 2.167 0.713 1.035
O 0.715 2.078 -0.103

Rotational constants (GHz): 1.769, 0.267, 0.258

## N#Cc1ccc([C@](N)(O)C[N+](=O)[O-])cc1, C9H9N3O3

24
N#Cc1ccc([C@](N)(O)C[N+](=O)[O-])cc1 C9H9N3O3
H -2.355 1.845 -0.638
H -1.953 -1.258 -0.088
C 1.392 -3.978 1.495
H 1.824 0.538 0.795
H -0.430 1.939 1.672
C -0.439 -2.590 0.645
O 0.441 3.197 -2.889
N 1.809 -5.008 1.822
C -0.119 -0.225 0.300
N -0.357 2.722 -2.107
H -1.069 -3.467 0.614
C -0.054 1.360 -1.560
C 1.199 -0.342 0.746
C 1.699 -1.574 1.140
H 1.027 1.282 -1.562
H -0.486 0.658 -2.270
O -2.048 1.029 -0.227
C -0.639 1.126 -0.163
H -0.555 3.049 0.483
C -0.933 -1.354 0.249
N -0.147 2.154 0.724
H 2.718 -1.668 1.487
O -1.402 3.268 -1.754
C 0.878 -2.701 1.089

Rotational constants (GHz): 1.776, 0.272, 0.261